Enthalpies of isomers (computed, isolated molecules, 298.15 K, machine-learned potential, ±0.3 kcal/mol):

C11H10F3N5O4:

{"isomer": "O=[N+]([O-])[C@](CC(F)(F)F)(Oc1nn[nH]n1)[C@@H](O)c1ccccc1", "delta_h_relative_to_the_lowest_isomer_listed_kcal_per_mol": 0.0}
{"isomer": "O=[N+]([O-])[C@](CC(F)(F)F)(Oc1nn[nH]n1)[C@H](O)c1ccccc1", "delta_h_relative_to_the_lowest_isomer_listed_kcal_per_mol": 1.5}

C8H8BBrN6O5:

{"isomer": "OCOB(O)c1cc(/N=N/c2c(/C=N/O)n[nH]c2Br)no1", "delta_h_relative_to_the_lowest_isomer_listed_kcal_per_mol": 0.0}
{"isomer": "OCOB(O)c1cc(/N=N/c2c(/C=N\\O)n[nH]c2Br)no1", "delta_h_relative_to_the_lowest_isomer_listed_kcal_per_mol": 2.0}
{"isomer": "OCOB(O)c1cc(/N=N\\c2c(/C=N/O)n[nH]c2Br)no1", "delta_h_relative_to_the_lowest_isomer_listed_kcal_per_mol": 10.8}
{"isomer": "OCOB(O)c1cc(/N=N\\c2c(/C=N\\O)n[nH]c2Br)no1", "delta_h_relative_to_the_lowest_isomer_listed_kcal_per_mol": 12.2}

C9H14N2OSi:

{"isomer": "CO/C(Cc1ccncc1)=N/C[SiH3]", "delta_h_relative_to_the_lowest_isomer_listed_kcal_per_mol": 0.0}
{"isomer": "CO/C(Cc1ccncc1)=N\\C[SiH3]", "delta_h_relative_to_the_lowest_isomer_listed_kcal_per_mol": 3.8}

C7H10OS:

{"isomer": "C=CC(=C)/C=C/[S@](C)=O", "delta_h_relative_to_the_lowest_isomer_listed_kcal_per_mol": 0.0}
{"isomer": "C=CC(=C)/C=C\\[S@](C)=O", "delta_h_relative_to_the_lowest_isomer_listed_kcal_per_mol": 3.1}

C4H9NO2:

{"isomer": "COCC/C=N/O", "delta_h_relative_to_the_lowest_isomer_listed_kcal_per_mol": 0.0}
{"isomer": "COCC/C=N\\O", "delta_h_relative_to_the_lowest_isomer_listed_kcal_per_mol": 0.5}

C13H20N2O2S:

{"isomer": "CN1[C@H](N)CC[C@@H]1[C@H](O)c1ccc(S)cc1CO", "delta_h_relative_to_the_lowest_isomer_listed_kcal_per_mol": 0.0}
{"isomer": "CN1[C@H](N)CC[C@@H]1[C@@H](O)c1ccc(S)cc1CO", "delta_h_relative_to_the_lowest_isomer_listed_kcal_per_mol": 0.3}
{"isomer": "CN1[C@H]([C@H](O)c2ccc(S)cc2CO)CC[C@H]1N", "delta_h_relative_to_the_lowest_isomer_listed_kcal_per_mol": 1.6}
{"isomer": "CN1[C@H]([C@@H](O)c2ccc(S)cc2CO)CC[C@H]1N", "delta_h_relative_to_the_lowest_isomer_listed_kcal_per_mol": 2.7}